Geometry (calculated, gas phase, Å, at the energy minimum):

45
C15H25N3OS
C -0.29 -0.16 1.70
O -0.53 2.24 2.33
N -0.01 -0.94 -3.96
H 0.93 -3.09 -0.61
C -0.03 0.19 -4.85
H 3.14 1.94 0.77
H -2.07 1.48 0.32
H 0.46 3.05 3.90
H 0.75 1.33 3.68
H -1.43 -1.61 2.81
C 1.14 1.38 0.18
H 1.69 -1.55 0.82
N 0.40 -0.77 -2.68
H -1.54 0.68 3.21
H -2.96 2.06 1.73
N 0.54 -2.17 -0.77
H 1.68 3.58 1.85
C 2.22 1.59 1.25
H 2.69 2.74 3.02
H -2.04 -1.38 -0.18
C -2.33 -1.48 0.87
C -1.18 0.98 2.22
H 1.60 1.35 -0.81
C -1.10 -1.46 1.78
H 0.54 -0.28 2.41
C 0.62 2.27 3.15
H 0.46 2.23 0.19
C 1.85 2.61 2.33
S -3.51 -0.18 1.31
H 2.07 -0.73 -0.70
C -2.39 1.23 1.33
H -2.87 -2.41 0.98
H -0.44 0.11 -0.45
C -0.24 -2.92 -3.04
H -0.46 -3.96 -2.87
H -0.34 -0.15 -5.83
C 0.26 -1.97 -2.12
H 2.49 0.64 1.73
H 0.96 0.64 -4.90
C -0.39 -2.20 -4.20
H -0.75 -2.50 -5.18
C 1.26 -1.11 -0.07
C 0.34 0.07 0.31
H -0.47 -2.31 1.51
H -0.74 0.94 -4.49
SMILES: Cn1ccc(NC[C@@H]2CCCCO[C@H]3CSCC[C@@H]23)n1

20
C8H5F3N4
H 0.90 0.75 -0.95
N 3.14 -1.69 -1.92
C -2.44 0.89 -1.94
C 2.35 -1.71 -1.07
H -3.09 0.71 -2.76
H 1.53 -3.69 0.72
F 0.20 3.28 -0.74
N 1.09 -2.79 0.76
H -1.23 0.96 1.05
F 0.24 3.00 1.40
N 0.47 0.61 -0.05
C -0.49 2.79 0.30
H -0.32 -3.06 2.33
C 1.38 -1.70 -0.05
N -0.26 -1.15 1.40
C -0.78 1.31 0.11
F -1.61 3.49 0.41
C 0.11 -2.40 1.60
C -1.72 1.10 -1.00
C 0.53 -0.70 0.38
SMILES: C#C[C@@H](Nc1nc[nH]c1C#N)C(F)(F)F

28
C9H15F2NO
C -0.27 0.79 1.07
C 0.10 -1.26 -0.38
H -3.72 -0.20 -0.29
H -0.69 1.06 2.04
H -0.15 -2.32 -0.46
H -0.40 1.53 -0.95
H -0.19 -0.77 -1.31
C -0.86 1.72 0.02
H 1.59 0.36 2.07
H -2.81 2.08 -0.87
H 2.88 0.48 0.02
H -2.84 1.78 0.87
H 1.54 1.94 1.26
C 1.25 0.89 1.16
H -0.41 -1.25 1.69
H 2.06 -1.08 -2.31
F 3.69 -1.38 -1.20
C -2.65 0.02 -0.33
C 2.35 -1.58 -1.39
C -2.37 1.48 -0.07
H -0.65 2.75 0.28
F 2.16 -2.91 -1.54
N 1.88 0.35 -0.03
H -2.29 -0.27 -1.32
C -0.66 -0.67 0.81
H 1.93 -1.67 0.68
C 1.59 -1.07 -0.18
O -2.07 -0.82 0.67
SMILES: FC(F)[C@@H]1C[C@@H]2OCCC[C@@H]2CN1

28
C9H15F2NO
H 0.47 -2.50 1.97
C -0.91 0.64 -3.30
H -1.58 -0.20 -3.46
H -0.79 -0.32 2.56
H -2.02 0.90 1.02
H -1.05 2.29 0.51
H -2.19 1.60 -1.37
H 2.26 -0.08 2.47
C 0.09 0.49 0.78
F -1.57 1.78 -3.64
H 0.25 1.61 -1.84
H 0.95 1.10 0.52
H 0.13 1.15 2.84
C 0.22 -0.81 0.00
N -1.58 0.88 -1.01
H -0.03 -1.38 -2.06
H 2.24 -2.48 1.93
C 1.33 -0.64 2.64
H 1.31 -0.93 3.69
F 0.15 0.53 -4.15
H 1.40 -0.42 -1.73
C -1.20 1.21 0.37
C -0.42 0.74 -1.88
O 1.37 -1.54 0.38
C 1.35 -1.88 1.76
C 0.13 0.22 2.28
H -0.67 -1.43 0.20
C 0.35 -0.53 -1.49
SMILES: FC(F)[C@@H]1C[C@H]2OCCC[C@@H]2CN1

25
C7H13NO3S
O -0.59 -2.19 2.98
H 0.53 -3.00 0.79
H -2.38 0.01 -0.17
C 1.38 -1.13 0.13
H 1.46 -1.55 -0.87
H -0.38 0.27 -1.60
H 1.36 2.81 -1.46
H 0.10 3.93 -2.01
O 1.18 -0.96 2.80
C 0.34 2.89 -1.82
H 1.11 0.81 1.03
H 2.34 -1.27 0.62
S -0.81 2.34 -0.55
N 0.30 -1.66 2.33
C -1.39 -0.17 0.26
C -0.33 0.58 -0.55
H 0.18 2.30 -2.72
C -1.08 -1.66 0.28
H -1.41 0.22 1.28
H -1.82 -2.20 0.86
H 1.82 0.84 -0.58
O -2.16 2.40 -1.16
H -1.11 -2.06 -0.74
C 1.06 0.36 0.03
C 0.31 -1.93 0.84
SMILES: C[S@@](=O)[C@H]1CC[C@@H]([N+](=O)[O-])CC1

25
C7H13NO3S
H 2.84 0.15 -0.84
C -2.41 1.38 2.20
H -2.59 2.20 1.50
C -0.42 -0.91 -1.25
H -0.88 -1.86 -1.55
H 1.60 -0.13 1.29
C -0.24 0.75 0.64
S -0.64 1.11 2.38
H -2.78 1.65 3.19
H -0.71 -0.15 -1.97
C -0.91 -0.53 0.15
O 1.27 -0.61 -3.54
H -1.99 -0.42 0.12
H -0.69 -1.32 0.87
H 1.49 1.04 -1.54
H -0.58 1.62 0.06
N 1.55 -1.39 -2.64
O -0.48 -0.16 3.13
C 1.28 0.63 0.57
C 1.75 0.26 -0.83
C 1.09 -1.04 -1.26
H 1.42 -1.87 -0.64
O 2.18 -2.43 -2.78
H 1.74 1.57 0.88
H -2.89 0.46 1.87
SMILES: C[S@@](=O)[C@H]1CC[C@H]([N+](=O)[O-])CC1